**Computed vibrations (gas phase, harmonic)**

**CS(=O)(=O)CNC(=O)NCc1ccccc1, C10H14N2O3S**

Vibrational wavenumbers, cm⁻¹: 18, 26, 33, 43, 60, 98, 159, 178, 200, 218, 250, 283, 313, 321, 352, 404, 410, 455, 468, 479, 517, 537, 570, 615, 629, 695, 704, 714, 768, 775, 789, 830, 866, 885, 938, 964, 971, 994, 1002, 1011, 1018, 1050, 1052, 1077, 1108, 1170, 1174, 1200, 1204, 1229, 1240, 1262, 1284, 1326, 1338, 1359, 1365, 1375, 1391, 1440, 1452, 1459, 1484, 1491, 1522, 1533, 1569, 1634, 1654, 1754, 3066, 3071, 3081, 3134, 3164, 3167, 3172, 3180, 3186, 3188, 3197, 3208, 3600, 3614
Zero-point energy: 632.7 kJ/mol
Entropy at 298.15 K (vibrations below 60 cm^-1 counted as 60): 534.1 J/(mol K)
Rotational constants (GHz): 1.564, 0.176, 0.172

**C=C[C@@H](S/C=C/CC)C1CCC1, C11H18S**

Vibrational wavenumbers, cm⁻¹: 28, 35, 70, 75, 87, 108, 132, 154, 173, 223, 259, 274, 280, 370, 395, 414, 438, 457, 612, 670, 762, 775, 792, 817, 829, 851, 911, 916, 934, 937, 950, 963, 976, 995, 1017, 1049, 1057, 1096, 1097, 1141, 1153, 1170, 1206, 1211, 1250, 1254, 1257, 1262, 1272, 1290, 1297, 1304, 1314, 1319, 1360, 1388, 1414, 1460, 1482, 1489, 1490, 1506, 1512, 1516, 1668, 1684, 3028, 3037, 3038, 3048, 3056, 3061, 3069, 3074, 3115, 3118, 3120, 3124, 3136, 3140, 3141, 3146, 3153, 3236
Zero-point energy: 690.8 kJ/mol
Entropy at 298.15 K (vibrations below 60 cm^-1 counted as 60): 505.6 J/(mol K)
Rotational constants (GHz): 1.417, 0.352, 0.317